**Heats of reaction (computed, isolated molecules, 298.15 K, from a machine-learned potential, ±0.6 kcal/mol)**

reaction: type, heat of reaction (kcal/mol)
- CC#CCNOC(C)=O + ClCl (chlorine) = CC#CC(Cl)NOC(C)=O + Cl (hydrogen chloride): chlorination of a saturated carbon, -29.1
- CC#CCNOC(C)=O + C (methane) = C#CC (propyne) + CCNOC(C)=O: exchange of groups with methane, 4.4
- CC#CCNOC(C)=O + C (methane) = CC (ethane) + CC#CCNOC=O: exchange of groups with methane, 10.3
- CC#CCNOC(C)=O + ClCl (chlorine) = CC#CCNOC(=O)CCl + Cl (hydrogen chloride): chlorination of a saturated carbon, -21.7